## Proton affinities (computed, gas phase, 298.15 K, ±2 kJ/mol)

### CCCCCOOC

ion formed    atom  proton affinity (kJ/mol)
CCCCC[OH+]OC  O     790.5
CCCCCO[OH+]C  O     770.3

### COC(=O)N(N)C1(C(OC)c2nnn[nH]2)CCC1

ion formed                               atom  proton affinity (kJ/mol)
COC(=O)N([NH3+])C1(C(OC)c2nnn[nH]2)CCC1  N     938.4
COC(=O)N(N)C1(C(OC)c2[nH]nn[nH+]2)CCC1   N     934.1
COC(=[OH+])N(N)C1(C(OC)c2nnn[nH]2)CCC1   O     931.0
COC(=O)N(N)C1(C(OC)c2n[nH+]n[nH]2)CCC1   N     930.3
COC(=O)N(N)C1(C(OC)c2nn[nH+][nH]2)CCC1   N     850.7

### C=CC(C=O)Cc1ccccc1

ion formed              atom  proton affinity (kJ/mol)
C=CC(C=[OH+])Cc1ccccc1  O     828.0